Conformers of F[C@H]1CCOc2nnc(OCBr)cc21 (computed, gas phase, atoms numbered as in the SMILES, hydrogens last, ±0.4 kJ/mol)

conformer: shape, relative energy (kJ/mol)
1: N8-C9-O10-C11 -10°; C9-O10-C11-Br12 -78°, 0.00
2: N8-C9-O10-C11 10°; C9-O10-C11-Br12 78°, 0.61
3: N8-C9-O10-C11 12°; C9-O10-C11-Br12 78°, 2.58
4: N8-C9-O10-C11 -1°; C9-O10-C11-Br12 -179°, 10.68